**Electron affinities of radicals (computed, isolated molecules, 298.15 K, ±0.5 kcal/mol)**

{"radical": "CSCC=C[CH]C(N)=O", "anion": "CSCC=C[CH-]C(N)=O", "electron_affinity_kcal_per_mol": 41.0}
{"radical": "[CH2]S(=O)(=O)C=C=O", "anion": "[CH2-]S(=O)(=O)C=C=O", "electron_affinity_kcal_per_mol": 56.7}
{"radical": "CSCC=CCC([NH])=O", "anion": "CSCC=CCC([NH-])=O", "electron_affinity_kcal_per_mol": 71.4}